## Computed enthalpies of homolysis of FC(F)CP (isolated molecules, 298.15 K, from a machine-learned potential, ±1.7 kJ/mol)

bond: radicals formed, enthalpy of homolysis (kJ/mol)
C-F: [F] (fluorine atom) + F[CH]CP, 501
C-C: F[CH]F + [CH2]P, 383
C-P: [CH2]C(F)F + [PH2], 305
C-H: F[C](F)CP + [H] (hydrogen atom), 418
C-H: FC(F)[CH]P + [H] (hydrogen atom), 414
P-H: FC(F)C[PH] + [H] (hydrogen atom), 345